Conformers of NC[C@]1(N)NCO[C@H]1B(O)O, calculated (isolated molecules, atoms numbered as in the SMILES, hydrogens last, from a machine-learned potential, ±0.1 kcal/mol)

conformer,shape,energy above the lowest (kcal/mol)
1,H12-N1-C2-C3 63°; N1-C2-C3-N4 -59°; C2-C3-N4-H16 160°; O7-C8-B9-O10 0°; C8-B9-O10-H22 -2°; hydrogen bond O10-H···O7 2.15 Å; hydrogen bond O11-H···N1 1.92 Å,0.00
2,H12-N1-C2-C3 -161°; N1-C2-C3-N4 -59°; C2-C3-N4-H16 -59°; O7-C8-B9-O10 176°; C8-B9-O10-H22 -2°; hydrogen bond O10-H···N1 1.95 Å; hydrogen bond O11-H···O7 2.19 Å,1.45
3,H12-N1-C2-C3 -153°; N1-C2-C3-N4 176°; C2-C3-N4-H16 -70°; O7-C8-B9-O10 8°; C8-B9-O10-H22 -3°; hydrogen bond N5-H···N1 2.29 Å; hydrogen bond O10-H···O7 2.20 Å,1.87
4,H12-N1-C2-C3 49°; N1-C2-C3-N4 54°; C2-C3-N4-H16 -71°; O7-C8-B9-O10 -172°; C8-B9-O10-H22 -178°; hydrogen bond O11-H···O7 2.18 Å,3.63
5,H12-N1-C2-C3 -172°; N1-C2-C3-N4 57°; C2-C3-N4-H16 -46°; O7-C8-B9-O10 160°; C8-B9-O10-H22 -18°; hydrogen bond N4-H···N1 2.27 Å; hydrogen bond O10-H···N4 2.00 Å; hydrogen bond O11-H···O7 2.24 Å,4.32